Computed reaction thermochemistry (isolated molecules, 298.15 K, ±0.03 eV):

{"reaction": "COC(=O)C(O)CO + methane (C) -> CC(O)CO + methyl formate (COC=O)", "type": "exchange of groups with methane", "delta_h_ev": 0.391}
{"reaction": "COC(=O)C(O)CO -> COC(=O)C(O)C=O + hydrogen ([H][H])", "type": "loss of hydrogen from the alcohol", "delta_h_ev": 0.991}
{"reaction": "COC(=O)C(O)CO + chlorine (ClCl) -> COC(=O)C(O)(Cl)CO + hydrogen chloride (Cl)", "type": "chlorination of a saturated carbon", "delta_h_ev": -1.363}
{"reaction": "COC(=O)C(O)CO -> C=C(O)C(=O)OC + water (O)", "type": "loss of water", "delta_h_ev": 0.198}
{"reaction": "COC(=O)C(O)CO + chlorine (ClCl) -> O=C(OCCl)C(O)CO + hydrogen chloride (Cl)", "type": "chlorination of a saturated carbon", "delta_h_ev": -1.194}
{"reaction": "COC(=O)C(O)CO + methane (C) -> ethanol (CCO) + COC(=O)CO", "type": "exchange of groups with methane", "delta_h_ev": 0.336}
{"reaction": "COC(=O)C(O)CO -> COC(=O)C=CO + water (O)", "type": "loss of water", "delta_h_ev": -0.055}
{"reaction": "COC(=O)C(O)CO -> COC(=O)C(=O)CO + hydrogen ([H][H])", "type": "loss of hydrogen from the alcohol", "delta_h_ev": 1.002}
{"reaction": "C=C(C)C1NC(=O)C1OC(C)=O + methane (C) -> C=C(C)C1NC(=O)C1OC=O + ethane (CC)", "type": "exchange of groups with methane", "delta_h_ev": 0.457}
{"reaction": "C=C(C)C1NC(=O)C1OC(C)=O + chlorine (ClCl) -> C=C(C)C1NC(=O)C1OC(=O)CCl + hydrogen chloride (Cl)", "type": "chlorination of a saturated carbon", "delta_h_ev": -0.978}
{"reaction": "C=C(C)C1NC(=O)C1OC(C)=O + 1,3-butadiene (C=CC=C) -> CC(=O)OC1C(=O)NC1C1(C)CC=CCC1", "type": "Diels-Alder reaction with 1,3-butadiene", "delta_h_ev": -1.665}
{"reaction": "C=C(C)C1NC(=O)C1OC(C)=O + chlorine (ClCl) -> C=C(C)C1NC(=O)C1(Cl)OC(C)=O + hydrogen chloride (Cl)", "type": "chlorination of a saturated carbon", "delta_h_ev": -1.145}
{"reaction": "C=C(C)C1NC(=O)C1OC(C)=O + hydrogen ([H][H]) -> CC(=O)OC1C(=O)NC1C(C)C", "type": "hydrogenation of the C=C bond", "delta_h_ev": -1.244}
{"reaction": "C=C(C)C1NC(=O)C1OC(C)=O + water (O) -> CC(=O)OC1C(=O)NC1C(C)CO", "type": "addition of water to the C=C bond", "delta_h_ev": -0.267}
{"reaction": "C=C(C)C1NC(=O)C1OC(C)=O + water (O) -> CC(=O)OC1C(=O)NC1C(C)(C)O", "type": "addition of water to the C=C bond", "delta_h_ev": -0.638}
{"reaction": "C=C(C)C1NC(=O)C1OC(C)=O + hydrogen bromide (Br) -> CC(=O)OC1C(=O)NC1C(C)CBr", "type": "addition of hydrogen bromide to the C=C bond", "delta_h_ev": -0.653}
{"reaction": "O=CCC(O)OC(F)(F)F + methanol (CO) -> COC(O)CC(O)OC(F)(F)F", "type": "addition of methanol to the carbonyl group", "delta_h_ev": -0.643}
{"reaction": "O=CCC(O)OC(F)(F)F + methane (C) -> formaldehyde (C=O) + CCC(O)OC(F)(F)F", "type": "exchange of groups with methane", "delta_h_ev": 0.390}
{"reaction": "O=CCC(O)OC(F)(F)F + methylamine (CN) -> CN=CCC(O)OC(F)(F)F + water (O)", "type": "imine formation with methylamine", "delta_h_ev": -0.253}
{"reaction": "O=CCC(O)OC(F)(F)F + hydrogen peroxide (OO) -> O=C(O)CC(O)OC(F)(F)F + water (O)", "type": "oxidation of the C(=O)-H group with hydrogen peroxide", "delta_h_ev": -3.877}
{"reaction": "O=CCC(O)OC(F)(F)F + hydroxylamine (NO) -> ON=CCC(O)OC(F)(F)F + water (O)", "type": "oxime formation", "delta_h_ev": -0.568}
{"reaction": "O=CCC(O)OC(F)(F)F -> O=CC=COC(F)(F)F + water (O)", "type": "loss of water", "delta_h_ev": 0.648}
{"reaction": "O=CCC(O)OC(F)(F)F + water (O) -> OC(O)CC(O)OC(F)(F)F", "type": "hydration of the carbonyl group", "delta_h_ev": -0.424}
{"reaction": "O=CCC(O)OC(F)(F)F -> O=CCC(=O)OC(F)(F)F + hydrogen ([H][H])", "type": "loss of hydrogen from the alcohol", "delta_h_ev": 0.540}